**Computed electron affinities of radicals (isolated molecules, 298.15 K, from a machine-learned potential, ±0.03 eV)**

radical: anion; electron affinity (eV)
- C[N]C1CCC(Nc2cn[nH]c2)c2cnccc21: C[N-]C1CCC(Nc2cn[nH]c2)c2cnccc21; 1.774
- CNC1CCC([N]c2cn[nH]c2)c2cnccc21: CNC1CCC([N-]c2cn[nH]c2)c2cnccc21; 1.606
- CNC1CCC(NC2=C[N]N=C2)c2cnccc21: CNC1CCC(Nc2cn[n-]c2)c2cnccc21; 2.420